## Electron affinities of radicals, calculated (isolated molecules, 298.15 K, ±0.02 eV)

radical: anion, electron affinity (eV)
O=C1CC[C]1C1CC1: O=C1CC[C-]1C1CC1, 1.589
O=C1CC[C]1C1CCC1: O=C1CC[C-]1C1CCC1, 1.721
O=C1[CH]CC1C1CC1: O=C1[CH-]CC1C1CC1, 1.912
O=C1[CH]CC1C1CCC1: O=C1[CH-]CC1C1CCC1, 1.923
O=C1CC[C]1CO: O=C1CC[C-]1CO, 2.099
O=C1[CH]CC1C(F)F: O=C1[CH-]CC1C(F)F, 2.194
O=C1[CH]CC1CO: O=C1[CH-]CC1CO, 2.269
[O]CC1CCC1=O: O=C1CCC1C[O-], 2.346
O=C1CC[C]1C(F)F: O=C1CC[C-]1C(F)F, 2.539